Calculated positions (Å), molecules relaxed and distorted. Atoms in the order of the SMILES, hydrogens last

C[S@](=O)[C@H]1C=C1CCO

Relaxed:
atom x y z
C1 0.125 3.049 0.404
S2 0.671 1.391 0.808
O3 1.507 0.950 -0.348
C4 -0.937 0.579 0.588
C5 -1.444 0.328 -0.790
C6 -0.952 -0.704 -0.177
C7 -0.543 -2.120 -0.113
C8 0.974 -2.254 0.054
O9 1.679 -1.763 -1.055
H10 -0.299 3.030 -0.598
H11 -0.613 3.368 1.138
H12 0.994 3.700 0.436
H13 -1.589 0.762 1.442
H14 -1.894 0.769 -1.659
H15 -0.849 -2.627 -1.026
H16 -1.038 -2.597 0.736
H17 1.286 -1.753 0.977
H18 1.218 -3.311 0.152
H19 1.706 -0.798 -0.969

0.588 eV higher:
atom x y z
C1 0.125 3.049 0.404
S2 0.671 1.391 0.808
O3 1.507 0.950 -0.348
C4 -0.937 0.579 0.588
C5 -1.444 0.328 -0.790
C6 -0.952 -0.704 -0.177
C7 -0.579 -2.181 -0.223
C8 0.974 -2.254 0.054
O9 1.679 -1.763 -1.055
H10 -0.299 3.030 -0.598
H11 -0.613 3.368 1.138
H12 0.994 3.700 0.436
H13 -1.589 0.762 1.442
H14 -1.894 0.769 -1.659
H15 -0.849 -2.627 -1.026
H16 -1.038 -2.597 0.736
H17 1.286 -1.753 0.977
H18 1.218 -3.311 0.152
H19 1.706 -0.798 -0.969

O/C(=C/c1ccco1)COC(F)(F)F

0.450 eV higher:
atom x y z
O1 -1.980 0.303 -1.943
C2 -1.086 0.225 -0.918
C3 -1.493 0.571 0.312
C4 -0.719 0.652 1.526
C5 -1.016 0.883 2.774
C6 0.062 0.875 3.614
C7 1.089 0.616 2.771
O8 0.636 0.480 1.492
C9 0.306 -0.155 -1.312
O10 0.165 -1.151 -2.351
C11 1.314 -1.558 -2.909
F12 1.981 -0.556 -3.490
F13 2.142 -2.107 -2.019
F14 1.028 -2.458 -3.830
H15 -1.647 -0.230 -2.672
H16 -2.533 0.846 0.416
H17 -2.128 1.076 3.126
H18 0.135 1.029 4.675
H19 2.148 0.504 2.905
H20 0.838 0.704 -1.725
H21 0.859 -0.567 -0.476

Relaxed:
atom x y z
O1 -1.980 0.303 -1.943
C2 -1.086 0.225 -0.918
C3 -1.493 0.571 0.312
C4 -0.719 0.652 1.526
C5 -1.117 0.901 2.806
C6 0.062 0.875 3.614
C7 1.089 0.616 2.771
O8 0.636 0.480 1.492
C9 0.306 -0.155 -1.312
O10 0.165 -1.151 -2.351
C11 1.314 -1.558 -2.909
F12 1.981 -0.556 -3.490
F13 2.142 -2.107 -2.019
F14 1.028 -2.458 -3.830
H15 -1.647 -0.230 -2.672
H16 -2.533 0.846 0.416
H17 -2.128 1.076 3.126
H18 0.135 1.029 4.675
H19 2.148 0.504 2.905
H20 0.838 0.704 -1.725
H21 0.859 -0.567 -0.476